## Computed bond strengths (gas phase, 298.15 K, some bonds left out, ±0.5 kcal/mol)

### CC(N)(S)C#N

bond: radicals formed; bond dissociation enthalpy (kcal/mol)
- C-S: C[C](N)C#N + [SH]; 55.7
- C-N: C[C](S)C#N + [NH2]; 71.8
- C-C: [CH3] + N#C[C](N)S; 72.8
- S-H: CC(N)([S])C#N + [H]; 87.2
- N-H: CC([NH])(S)C#N + [H]; 101.1
- C-H: [CH2]C(N)(S)C#N + [H]; 101.9
- C-C: C[C](N)S + [C]#N; 105.3

### C#CCC=NCCC=C

- C-C: C#CCC=N[CH2] + [CH2]C=C; 64.1
- C-N: C#CCC=[N] + [CH2]CC=C; 76.7
- C-C: C#C[CH2] + [CH]=NCCC=C; 78.4
- C-H: C#C[CH]C=NCCC=C + [H]; 80.9
- C-H: C#CCC=NC[CH]C=C + [H]; 86.4
- C-H: C#CCC=N[CH]CC=C + [H]; 86.7
- C-H: C#CC[C]=NCCC=C + [H]; 98.5
- C-C: C#CCC=NC[CH2] + [CH]=C; 101.1
- C-H: C#CCC=NCC[C]=C + [H]; 107.7
- C-H: [CH]=CCCN=CCC#C + [H]; 111.5
- C-C: [C]#C + [CH2]C=NCCC=C; 113.0
- C-H: [C]#CCC=NCCC=C + [H]; 133.4

### CC(=O)NC1CCCC1

- C-C: [CH3] + O=[C]NC1CCCC1; 87.8
- C-H: CC(=O)N[C]1CCCC1 + [H]; 91.9
- C-N: CC([NH])=O + [CH]1CCCC1; 93.1
- C-H: CC(=O)NC1C[CH]CC1 + [H]; 96.0
- C-H: CC(=O)NC1[CH]CCC1 + [H]; 96.5
- C-N: C[C]=O + [NH]C1CCCC1; 96.6
- C-H: [CH2]C(=O)NC1CCCC1 + [H]; 98.5
- N-H: CC(=O)[N]C1CCCC1 + [H]; 106.4

### C#CCC(C)(C)CC

- C-C: C#C[CH2] + CC[C](C)C; 76.8
- C-C: C#CC[C](C)C + [CH2]C; 86.9
- C-C: C#CC[C](C)CC + [CH3]; 88.4
- C-H: C#C[CH]C(C)(C)CC + [H]; 89.6
- C-C: C#CCC([CH2])(C)C + [CH3]; 89.7
- C-H: C#CCC(C)(C)[CH]C + [H]; 99.5
- C-H: C#CCC(C)(C)C[CH2] + [H]; 100.7
- C-H: C#CCC([CH2])(C)CC + [H]; 102.6
- C-C: [C]#C + [CH2]C(C)(C)CC; 127.0
- C-H: [C]#CCC(C)(C)CC + [H]; 133.1

### NC(Br)C1CCCC1

- C-Br: N[CH]C1CCCC1 + [Br]; 70.3
- C-C: N[CH]Br + [CH]1CCCC1; 86.0
- C-N: [NH2] + Br[CH]C1CCCC1; 90.4
- C-H: N[C](Br)C1CCCC1 + [H]; 95.9
- C-H: NC(Br)C1C[CH]CC1 + [H]; 96.5
- C-H: NC(Br)C1[CH]CCC1 + [H]; 97.0
- N-H: [NH]C(Br)C1CCCC1 + [H]; 103.7

### C1CC(CCC2CC2)C1

- C-C: [CH2]C1CCC1 + [CH2]C1CC1; 85.5
- C-C: [CH]1CCC1 + [CH2]CC1CC1; 90.2
- C-H: [CH](CC1CCC1)C1CC1 + [H]; 97.0
- C-C: [CH2]CC1CCC1 + [CH]1CC1; 98.3
- C-H: [CH](CC1CC1)C1CCC1 + [H]; 98.5
- C-H: C1C[C](CCC2CC2)C1 + [H]; 98.5
- C-H: [CH]1CC(CCC2CC2)C1 + [H]; 99.9
- C-H: [CH]1CCC1CCC1CC1 + [H]; 100.5
- C-H: C1CC(CC[C]2CC2)C1 + [H]; 106.2
- C-H: [CH]1CC1CCC1CCC1 + [H]; 108.7

### Clc1nsc(Cl)n1

- C-Cl: Clc1n[c]sn1 + [Cl]; 94.2
- C-Cl: [Cl] + Clc1n[c]ns1; 95.3

### CC(O)c1ccncc1

- C-C: [CH3] + O[CH]c1ccncc1; 75.3
- C-H: C[C](O)c1ccncc1 + [H]; 82.8
- C-O: C[CH]c1ccncc1 + [OH]; 83.9
- C-C: C[CH]O + [c]1ccncc1; 98.8
- C-H: [CH2]C(O)c1ccncc1 + [H]; 103.1
- O-H: CC([O])c1ccncc1 + [H]; 106.6
- C-H: CC(O)c1c[c]ncc1 + [H]; 107.4
- C-H: CC(O)c1[c]cncc1 + [H]; 114.0